# Conformers (calculated, isolated molecules, atoms numbered as in the SMILES, hydrogens last, from a machine-learned potential, ±0.1 kcal/mol)

## C#C[C@@H]1[C@@H]2CC[C@@](CCO)(OCC(N)=O)C[C@@H]2C[C@H]1Cl

conformer: shape | energy above the lowest (kcal/mol)
1: C6-C7-C8-C9 -158°; C7-C8-C9-O10 -60°; C8-C9-O10-H32 -177°; C6-C7-O11-C12 -51°; C7-O11-C12-C13 -144°; C3 on C4 axial; C8 on C7 equatorial; O11 on C7 axial; C18 on C17 equatorial; hydrogen bond N14-H···O10 2.09 Å | 0.00
2: C6-C7-C8-C9 -166°; C7-C8-C9-O10 -62°; C8-C9-O10-H32 -167°; C6-C7-O11-C12 74°; C7-O11-C12-C13 95°; hydrogen bond N14-H···O10 2.05 Å | 0.36
3: C6-C7-C8-C9 70°; C7-C8-C9-O10 85°; C8-C9-O10-H32 -88°; C6-C7-O11-C12 172°; C7-O11-C12-C13 158°; hydrogen bond O10-H···O15 1.90 Å | 0.47
4: C6-C7-C8-C9 159°; C7-C8-C9-O10 52°; C8-C9-O10-H32 61°; C6-C7-O11-C12 72°; C7-O11-C12-C13 98°; hydrogen bond N14-H···O10 2.12 Å | 1.05
5: C6-C7-C8-C9 66°; C7-C8-C9-O10 -177°; C8-C9-O10-H32 -68°; C6-C7-O11-C12 178°; C7-O11-C12-C13 178°; C3 on C4 equatorial; C8 on C7 axial; O11 on C7 equatorial; C18 on C17 axial | 1.89

## C#C[C@@H]1[C@@H]2CC[C@](CCO)(OCC(N)=O)C[C@@H]2C[C@H]1Cl

1: C6-C7-C8-C9 38°; C7-C8-C9-O10 61°; C8-C9-O10-H32 175°; C6-C7-O11-C12 50°; C7-O11-C12-C13 164°; C3 on C4 equatorial; C8 on C7 equatorial; O11 on C7 axial; C18 on C17 axial | 0.00
2: C6-C7-C8-C9 -56°; C7-C8-C9-O10 -179°; C8-C9-O10-H32 179°; C6-C7-O11-C12 -52°; C7-O11-C12-C13 -173° | 0.38
3: C6-C7-C8-C9 52°; C7-C8-C9-O10 -79°; C8-C9-O10-H32 -174°; C6-C7-O11-C12 177°; C7-O11-C12-C13 173°; C3 on C4 equatorial; C8 on C7 equatorial; O11 on C7 axial; C18 on C17 axial | 0.91
4: C6-C7-C8-C9 -170°; C7-C8-C9-O10 -176°; C8-C9-O10-H32 -62°; C6-C7-O11-C12 -53°; C7-O11-C12-C13 -176° | 1.27
5: C6-C7-C8-C9 -168°; C7-C8-C9-O10 -59°; C8-C9-O10-H32 -177°; C6-C7-O11-C12 -172°; C7-O11-C12-C13 -129°; C3 on C4 equatorial; C8 on C7 equatorial; O11 on C7 axial; C18 on C17 axial | 1.35

## CS[C@@H](N[C@H]1CO1)C(=O)O

1: C1-S2-C3-N4 -54°; S2-C3-N4-C5 -55°; C3-N4-C5-C6 -151°; S2-C3-C8-O9 -91°; C3-C8-O10-H19 -176° | 0.00
2: C1-S2-C3-N4 -58°; S2-C3-N4-C5 -57°; C3-N4-C5-C6 109°; S2-C3-C8-O9 -91°; C3-C8-O10-H19 -176° | 0.88
3: C1-S2-C3-N4 149°; S2-C3-N4-C5 -59°; C3-N4-C5-C6 -150°; S2-C3-C8-O9 -98°; C3-C8-O10-H19 -176° | 1.32
4: C1-S2-C3-N4 -64°; S2-C3-N4-C5 -70°; C3-N4-C5-C6 -142°; S2-C3-C8-O9 18°; C3-C8-O10-H19 -178° | 1.87
5: C1-S2-C3-N4 161°; S2-C3-N4-C5 -64°; C3-N4-C5-C6 -147°; S2-C3-C8-O9 87°; C3-C8-O10-H19 176° | 1.91

## O=P(O)(O)O[C@@H](CO)Cc1ccccc1

1: O1-P2-O3-H16 -161°; O1-P2-O4-H17 -62°; O1-P2-O5-C6 23°; P2-O5-C6-C7 77°; O5-C6-C7-O8 -55°; hydrogen bond O4-H···O8 2.02 Å | 0.00
2: O1-P2-O3-H16 -168°; O1-P2-O4-H17 -61°; O1-P2-O5-C6 20°; P2-O5-C6-C7 76°; O5-C6-C7-O8 -53°; hydrogen bond O4-H···O8 2.08 Å; hydrogen bond O8-H···O1 2.21 Å | 0.41
3: O1-P2-O3-H16 6°; O1-P2-O4-H17 0°; O1-P2-O5-C6 -74°; P2-O5-C6-C7 71°; O5-C6-C7-O8 -74°; hydrogen bond O8-H···O1 1.92 Å | 0.97
4: O1-P2-O3-H16 -26°; O1-P2-O4-H17 -55°; O1-P2-O5-C6 173°; P2-O5-C6-C7 118°; O5-C6-C7-O8 59° | 1.60
5: O1-P2-O3-H16 178°; O1-P2-O4-H17 27°; O1-P2-O5-C6 46°; P2-O5-C6-C7 -62°; O5-C6-C7-O8 83°; hydrogen bond O8-H···O1 1.84 Å | 2.33

## O=CC[C@@H](CCO)OC(F)(F)F

1: O1-C2-C3-C4 0°; C2-C3-C4-C5 90°; C3-C4-C5-C6 -62°; C4-C5-C6-O7 -63°; C5-C6-O7-H21 81°; hydrogen bond O7-H···O1 2.00 Å | 0.00
2: O1-C2-C3-C4 20°; C2-C3-C4-C5 83°; C3-C4-C5-C6 -59°; C4-C5-C6-O7 74°; C5-C6-O7-H21 -175° | 0.72
3: O1-C2-C3-C4 8°; C2-C3-C4-C5 62°; C3-C4-C5-C6 52°; C4-C5-C6-O7 -75°; C5-C6-O7-H21 -68° | 1.92
4: O1-C2-C3-C4 3°; C2-C3-C4-C5 71°; C3-C4-C5-C6 62°; C4-C5-C6-O7 73°; C5-C6-O7-H21 -48°; hydrogen bond O7-H···O8 2.09 Å | 2.06
5: O1-C2-C3-C4 112°; C2-C3-C4-C5 -55°; C3-C4-C5-C6 -53°; C4-C5-C6-O7 -53°; C5-C6-O7-H21 -178° | 2.83

## CN/C(=N\O)c1ncnnc1C(=O)c1nnn[nH]1

1: C1-N2-C3-N4 157°; C3-N4-O5-H23 174°; N2-C3-C6-N7 -39°; N10-C11-C12-O13 -49°; C11-C12-C14-N15 -3° | 0.00
2: C1-N2-C3-N4 19°; C3-N4-O5-H23 -175°; N2-C3-C6-N7 15°; N10-C11-C12-O13 62°; C11-C12-C14-N15 0°; hydrogen bond N2-H···N7 2.17 Å | 1.60
3: C1-N2-C3-N4 -28°; C3-N4-O5-H23 -177°; N2-C3-C6-N7 9°; N10-C11-C12-O13 64°; C11-C12-C14-N15 0° | 1.69